Tautomers (calculated, gas phase, 298.15 K, ±3 kJ/mol):

{"tautomer_a": "CCNC(=O)c1ccccc1", "tautomer_b": "CCN=C(O)c1ccccc1", "delta_h_a_to_b_kj_per_mol": 57.1, "delta_g_a_to_b_kj_per_mol": 57.5, "b_at_equilibrium": "<1"}
{"tautomer_a": "O=C(COc1ccccc1)N=CC1CO1", "tautomer_b": "OC(=COc1ccccc1)N=CC1CO1", "delta_h_a_to_b_kj_per_mol": 40.5, "delta_g_a_to_b_kj_per_mol": 39.7, "b_at_equilibrium": "<1"}
{"tautomer_a": "COC(=O)C1CCC2CCCCCC2C1", "tautomer_b": "COC(O)=C1CCC2CCCCCC2C1", "delta_h_a_to_b_kj_per_mol": 118.8, "delta_g_a_to_b_kj_per_mol": 117.7, "b_at_equilibrium": "<1"}
{"tautomer_a": "COOC(=O)COc1ccccc1", "tautomer_b": "COOC(O)=COc1ccccc1", "delta_h_a_to_b_kj_per_mol": 93.1, "delta_g_a_to_b_kj_per_mol": 90.3, "b_at_equilibrium": "<1"}